**Tautomeric equilibria, computed (gas phase, 298.15 K, ±0.5 kcal/mol)**

| tautomer A | tautomer B | ΔH (A to B) (kcal/mol) | ΔG (A to B) (kcal/mol) | B at equilibrium (%) |
| --- | --- | --- | --- | --- |
| COC(=O)COCCN | COC(O)=COCCN | 25.9 | 25.6 | <1 |
| C=Cc1ccc(CO)nc1C | C=c1nc(CO)ccc1=CC | 21.7 | 22.0 | <1 |
| C=Cc1ccc(CO)nc1C | C=CC1=CC=C(CO)NC1=C | 23.0 | 23.2 | <1 |
| C=C(C)CC(N=O)P(C)C | C=C(C)CC(=NO)P(C)C | -15.1 | -14.6 | >99 |